Relaxed molecules, computed positions (Å). Atoms in the order of the SMILES, hydrogens last

Positions:
C1 2.510 0.829 0.057
C2 1.409 1.570 0.198
C3 1.296 2.952 -0.377
C4 0.226 1.063 0.997
C5 0.230 1.795 2.323
O6 -0.655 2.518 2.712
C7 -1.114 1.198 0.285
C8 -1.176 0.397 -1.017
C9 -0.974 -1.079 -0.795
C10 -1.932 -1.827 -0.107
C11 -1.740 -3.181 0.138
C12 -0.581 -3.813 -0.303
C13 0.377 -3.080 -0.994
C14 0.180 -1.724 -1.235
H15 2.569 -0.170 0.470
H16 3.372 1.202 -0.479
H17 2.239 3.266 -0.817
H18 0.526 2.993 -1.149
H19 1.011 3.675 0.391
H20 0.417 0.011 1.234
H21 1.139 1.637 2.932
H22 -1.322 2.251 0.089
H23 -1.898 0.859 0.965
H24 -0.417 0.761 -1.713
H25 -2.147 0.568 -1.484
H26 -2.839 -1.344 0.237
H27 -2.493 -3.744 0.671
H28 -0.430 -4.866 -0.114
H29 1.279 -3.563 -1.344
H30 0.932 -1.157 -1.768

Bonds of each atom but hydrogen, with their lengths:
C1: C2 1.335, H15 1.083, H16 1.081
C2: C1 1.335, C3 1.501, C4 1.515
C3: C2 1.501, H17 1.087, H18 1.091, H19 1.093
C4: C2 1.515, C5 1.515, C7 1.523, H20 1.095
C5: C4 1.515, O6 1.207, H21 1.105
O6: C5 1.207
C7: C4 1.523, C8 1.530, H22 1.091, H23 1.092
C8: C7 1.530, C9 1.506, H24 1.092, H25 1.091
C9: C8 1.506, C10 1.397, C14 1.393
C10: C9 1.397, C11 1.389, H26 1.084
C11: C10 1.389, C12 1.392, H27 1.081
C12: C11 1.392, C13 1.390, H28 1.080
C13: C12 1.390, C14 1.391, H29 1.081
C14: C9 1.393, C13 1.391, H30 1.082

Double bonds: C1=C2, C5=O6
Aromatic bonds: C9:C10, C9:C14, C10:C11, C11:C12, C12:C13, C13:C14

SMILES: C=C(C)[C@@H](C=O)CCc1ccccc1

---

Positions:
C1 0.363 -3.272 -0.055
O2 0.168 -2.044 -0.739
C3 1.243 -1.145 -0.671
N4 1.424 -0.740 0.710
O5 2.453 -1.718 -1.087
C6 0.935 -0.044 -1.683
C7 -0.492 0.503 -1.646
C8 -0.874 1.164 -0.349
C9 -0.321 2.394 0.013
C10 -0.639 2.990 1.227
C11 -1.523 2.366 2.102
C12 -2.088 1.146 1.749
C13 -1.765 0.552 0.532
H14 -0.566 -3.823 -0.157
H15 1.169 -3.847 -0.512
H16 0.581 -3.111 1.000
H17 2.107 0.005 0.754
H18 0.555 -0.374 1.079
H19 2.839 -2.127 -0.307
H20 1.660 0.757 -1.524
H21 1.128 -0.464 -2.669
H22 -0.589 1.229 -2.456
H23 -1.185 -0.310 -1.856
H24 0.366 2.888 -0.664
H25 -0.200 3.944 1.489
H26 -1.772 2.829 3.046
H27 -2.781 0.657 2.419
H28 -2.196 -0.403 0.262

Bonds of each atom but hydrogen, with their lengths:
C1: O2 1.419, H14 1.085, H15 1.090, H16 1.089
O2: C1 1.419, C3 1.403
C3: O2 1.403, N4 1.450, O5 1.402, C6 1.527
N4: C3 1.450, H17 1.012, H18 1.013
O5: C3 1.402, H19 0.962
C6: C3 1.527, C7 1.529, H20 1.092, H21 1.089
C7: C6 1.529, C8 1.505, H22 1.092, H23 1.089
C8: C7 1.505, C9 1.396, C13 1.394
C9: C8 1.396, C10 1.389, H24 1.084
C10: C9 1.389, C11 1.392, H25 1.082
C11: C10 1.392, C12 1.390, H26 1.081
C12: C11 1.390, C13 1.392, H27 1.081
C13: C8 1.394, C12 1.392, H28 1.082

Aromatic bonds: C8:C9, C8:C13, C9:C10, C10:C11, C11:C12, C12:C13

SMILES: CO[C@@](N)(O)CCc1ccccc1

---

Positions:
N1 1.528 -3.922 1.055
C2 0.791 -2.796 0.677
C3 0.502 -2.550 -0.664
C4 -0.178 -1.397 -1.038
C5 -0.585 -0.452 -0.099
C6 -1.308 0.807 -0.515
C7 -2.684 0.883 0.138
O8 -3.497 -0.234 -0.168
C9 -0.502 2.073 -0.202
C10 0.770 2.178 -0.999
C11 2.026 1.523 -0.502
C12 1.901 3.023 -0.486
C13 -0.295 -0.713 1.242
C14 0.382 -1.860 1.629
H15 1.369 -4.219 2.003
H16 1.455 -4.696 0.416
H17 0.812 -3.263 -1.417
H18 -0.392 -1.226 -2.086
H19 -1.465 0.758 -1.596
H20 -2.572 0.996 1.223
H21 -3.221 1.756 -0.230
H22 -2.990 -1.023 0.050
H23 -0.260 2.097 0.864
H24 -1.130 2.947 -0.401
H25 0.632 2.177 -2.073
H26 1.970 1.001 0.442
H27 2.690 1.078 -1.226
H28 1.762 3.504 0.472
H29 2.483 3.589 -1.197
H30 -0.596 -0.005 2.005
H31 0.601 -2.032 2.676

Bonds of each atom but hydrogen, with their lengths:
N1: C2 1.398, H15 1.006, H16 1.006
C2: N1 1.398, C3 1.394, C14 1.396
C3: C2 1.394, C4 1.390, H17 1.082
C4: C3 1.390, C5 1.393, H18 1.083
C5: C4 1.393, C6 1.510, C13 1.397
C6: C5 1.510, C7 1.525, C9 1.533, H19 1.093
C7: C6 1.525, O8 1.415, H20 1.097, H21 1.089
O8: C7 1.415, H22 0.963
C9: C6 1.533, C10 1.505, H23 1.093, H24 1.094
C10: C9 1.505, C11 1.501, C12 1.502, H25 1.083
C11: C10 1.501, C12 1.505, H26 1.080, H27 1.078
C12: C10 1.502, C11 1.505, H28 1.081, H29 1.079
C13: C5 1.397, C14 1.387, H30 1.084
C14: C2 1.396, C13 1.387, H31 1.083

Aromatic bonds: C2:C3, C2:C14, C3:C4, C4:C5, C5:C13, C13:C14

SMILES: Nc1ccc([C@@H](CO)CC2CC2)cc1

---

Positions:
C1 1.905 0.542 3.232
C2 1.978 1.287 1.901
C3 2.002 0.348 0.736
C4 1.063 0.296 -0.210
C5 1.073 -0.656 -1.333
C6 0.496 -0.245 -2.664
C7 -0.240 -1.250 -1.829
C8 -1.516 -0.877 -1.184
C9 -2.449 0.038 -1.590
C10 -3.555 0.141 -0.699
C11 -3.440 -0.699 0.371
S12 -1.990 -1.608 0.303
H13 1.000 -0.060 3.284
H14 2.758 -0.129 3.346
H15 1.909 1.234 4.073
H16 2.878 1.910 1.889
H17 1.126 1.960 1.803
H18 2.834 -0.351 0.691
H19 0.223 0.983 -0.161
H20 1.920 -1.327 -1.360
H21 0.081 0.750 -2.719
H22 0.984 -0.590 -3.563
H23 -0.172 -2.279 -2.155
H24 -2.347 0.609 -2.500
H25 -4.393 0.804 -0.849
H26 -4.127 -0.831 1.189

Bonds of each atom but hydrogen, with their lengths:
C1: C2 1.527, H13 1.088, H14 1.091, H15 1.089
C2: C1 1.527, C3 1.497, H16 1.095, H17 1.090
C3: C2 1.497, C4 1.334, H18 1.088
C4: C3 1.334, C5 1.472, H19 1.086
C5: C4 1.472, C6 1.508, C7 1.524, H20 1.081
C6: C5 1.508, C7 1.500, H21 1.079, H22 1.080
C7: C5 1.524, C6 1.500, C8 1.478, H23 1.082
C8: C7 1.478, C9 1.368, S12 1.723
C9: C8 1.368, C10 1.424, H24 1.079
C10: C9 1.424, C11 1.365, H25 1.079
C11: C10 1.365, S12 1.713, H26 1.076
S12: C8 1.723, C11 1.713

Double bond: C3=C4
Aromatic bonds: C8:C9, C8:S12, C9:C10, C10:C11, C11:S12

SMILES: CC/C=C/[C@@H]1C[C@@H]1c1cccs1

---

Positions:
C1 0.233 0.654 4.341
C2 0.057 0.642 2.892
C3 -0.075 0.640 1.694
C4 -0.227 0.607 0.250
C5 -1.483 -0.093 -0.285
C6 -1.138 -0.381 -1.751
C7 0.322 -0.828 -1.702
C8 1.166 -0.623 -2.939
Cl9 1.214 1.099 -3.424
C10 0.910 -0.109 -0.486
O11 2.071 -0.121 -0.176
H12 0.194 1.672 4.724
H13 -0.549 0.076 4.831
H14 1.195 0.224 4.611
H15 -0.206 1.629 -0.150
H16 -1.635 -1.024 0.264
H17 -2.376 0.515 -0.168
H18 -1.790 -1.129 -2.197
H19 -1.220 0.535 -2.337
H20 0.369 -1.896 -1.458
H21 2.193 -0.915 -2.746
H22 0.774 -1.176 -3.789

Bonds of each atom but hydrogen, with their lengths:
C1: C2 1.460, H12 1.088, H13 1.089, H14 1.088
C2: C1 1.460, C3 1.205
C3: C2 1.205, C4 1.452
C4: C3 1.452, C5 1.534, C10 1.532, H15 1.098
C5: C4 1.534, C6 1.533, H16 1.091, H17 1.087
C6: C5 1.533, C7 1.528, H18 1.088, H19 1.090
C7: C6 1.528, C8 1.511, C10 1.530, H20 1.097
C8: C7 1.511, Cl9 1.790, H21 1.085, H22 1.087
Cl9: C8 1.790
C10: C4 1.532, C7 1.530, O11 1.202
O11: C10 1.202

Double bond: C10=O11
Triple bond: C2#C3

SMILES: CC#C[C@@H]1CC[C@@H](CCl)C1=O

---

Positions:
N1 -0.448 2.696 -2.810
N2 -0.110 1.715 -2.375
C3 0.201 0.568 -1.812
C4 -0.686 0.121 -0.761
O5 -1.676 0.749 -0.422
C6 -0.304 -1.178 -0.084
C7 0.415 -0.950 1.223
C8 0.245 0.251 2.033
O9 1.419 0.063 1.225
H10 1.126 0.114 -2.113
H11 -1.222 -1.733 0.107
H12 0.334 -1.778 -0.735
H13 0.713 -1.860 1.733
H14 0.421 0.194 3.099
H15 -0.426 1.027 1.692

Bonds of each atom but hydrogen, with their lengths:
N1: N2 1.125
N2: N1 1.125, C3 1.315
C3: N2 1.315, C4 1.446, H10 1.073
C4: C3 1.446, O5 1.220, C6 1.514
O5: C4 1.220
C6: C4 1.514, C7 1.509, H11 1.090, H12 1.091
C7: C6 1.509, C8 1.459, O9 1.426, H13 1.085
C8: C7 1.459, O9 1.438, H14 1.082, H15 1.081
O9: C7 1.426, C8 1.438

Double bonds: N1=N2, N2=C3, C4=O5

SMILES: [N-]=[N+]=CC(=O)C[C@@H]1CO1

---

Positions:
C1 2.843 -1.679 -0.197
O2 2.341 -1.471 1.118
P3 0.743 -1.662 1.323
O4 0.664 -1.282 2.876
C5 1.314 -0.117 3.398
O6 0.298 -0.280 0.569
C7 -1.088 -0.120 0.261
C8 -1.256 0.648 -1.044
C9 -0.622 -0.135 -2.189
C10 -2.754 0.804 -1.290
C11 -0.602 2.020 -0.921
H12 3.912 -1.851 -0.111
H13 2.377 -2.550 -0.662
H14 2.661 -0.801 -0.815
H15 0.927 0.031 4.401
H16 1.093 0.752 2.780
H17 2.388 -0.276 3.431
H18 -1.569 0.425 1.078
H19 -1.564 -1.103 0.179
H20 -1.069 -1.127 -2.276
H21 0.449 -0.258 -2.030
H22 -0.769 0.387 -3.136
H23 -3.232 1.346 -0.472
H24 -3.241 -0.167 -1.388
H25 -2.930 1.363 -2.210
H26 -0.714 2.581 -1.850
H27 0.460 1.924 -0.701
H28 -1.065 2.599 -0.120

Bonds of each atom but hydrogen, with their lengths:
C1: O2 1.423, H12 1.086, H13 1.092, H14 1.089
O2: C1 1.423, P3 1.622
P3: O2 1.622, O4 1.601, O6 1.636
O4: P3 1.601, C5 1.433
C5: O4 1.433, H15 1.085, H16 1.089, H17 1.086
O6: P3 1.636, C7 1.429
C7: O6 1.429, C8 1.524, H18 1.094, H19 1.095
C8: C7 1.524, C9 1.525, C10 1.526, C11 1.525
C9: C8 1.525, H20 1.092, H21 1.090, H22 1.091
C10: C8 1.526, H23 1.091, H24 1.091, H25 1.091
C11: C8 1.525, H26 1.091, H27 1.089, H28 1.091

SMILES: COP(OC)OCC(C)(C)C